# Effects of one substituent (computed, gas phase, 298.15 K, machine-learned potential, ±2 kJ/mol)

## Bond dissociation enthalpy

substituent: molecule | product | bond dissociation enthalpy (kJ/mol)
methylthio: CSCSC(=O)Cc1ccc(C#N)cc1 | [CH2]SC + N#Cc1ccc(CC(=O)[S])cc1 | 298.6
trifluoromethoxy: N#Cc1ccc(CC(=O)SCOC(F)(F)F)cc1 | N#Cc1ccc(CC(=O)[S])cc1 + [CH2]OC(F)(F)F | 312.6
hydroxy: N#Cc1ccc(CC(=O)SCO)cc1 | N#Cc1ccc(CC(=O)[S])cc1 + [CH2]O | 322.1
fluoro: N#Cc1ccc(CC(=O)SCF)cc1 | N#Cc1ccc(CC(=O)[S])cc1 + [CH2]F | 323.0
H: CSC(=O)Cc1ccc(C#N)cc1 | [CH3] + N#Cc1ccc(CC(=O)[S])cc1 | 328.4
carboxymethyl: N#Cc1ccc(CC(=O)SCCC(=O)O)cc1 | N#Cc1ccc(CC(=O)[S])cc1 + [CH2]CC(=O)O | 331.6
hydroxymethyl: N#Cc1ccc(CC(=O)SCCO)cc1 | N#Cc1ccc(CC(=O)[S])cc1 + [CH2]CO | 334.0

acetyl: CCCCCC(C)=O | CCCC[CH]C(C)=O + [H] | 384.1
dimethylamino: CCCCCN(C)C | CCCC[CH]N(C)C + [H] | 385.2
methylthio: CCCCCSC | CCCC[CH]SC + [H] | 387.5
cyano: CCCCCC#N | CCCC[CH]C#N + [H] | 388.3
methoxycarbonyl: CCCCCC(=O)OC | CCCC[CH]C(=O)OC + [H] | 392.5
carbamoyl: CCCCCC(N)=O | CCCC[CH]C(N)=O + [H] | 394.4
carboxy: CCCCCC(=O)O | CCCC[CH]C(=O)O + [H] | 395.1
nitro: CCCCC[N+](=O)[O-] | CCCC[CH][N+](=O)[O-] + [H] | 403.5
acetoxy: CCCCCOC(C)=O | CCCC[CH]OC(C)=O + [H] | 409.4
bromo: CCCCCBr | CCCC[CH]Br + [H] | 412.9
ethyl: CCCCCCC | CC[CH]CCCC + [H] | 413.8
isopropyl: CCCCCC(C)C | CCCC[CH]C(C)C + [H] | 416.0

## Loss of hydrogen from the alcohol

substituent: molecule | product | reaction enthalpy (kJ/mol)
aminomethyl: NCCOC(=O)C(O)[N+](=O)[O-] | NCCOC(=O)C(=O)[N+](=O)[O-] + [H][H] | 120.2
H: COC(=O)C(O)[N+](=O)[O-] | COC(=O)C(=O)[N+](=O)[O-] + [H][H] | 121.7
ethyl: CCCOC(=O)C(O)[N+](=O)[O-] | CCCOC(=O)C(=O)[N+](=O)[O-] + [H][H] | 121.9
isopropyl: CC(C)COC(=O)C(O)[N+](=O)[O-] | CC(C)COC(=O)C(=O)[N+](=O)[O-] + [H][H] | 122.0
vinyl: C=CCOC(=O)C(O)[N+](=O)[O-] | C=CCOC(=O)C(=O)[N+](=O)[O-] + [H][H] | 122.6
trifluoromethyl: O=C(OCC(F)(F)F)C(O)[N+](=O)[O-] | O=C(OCC(F)(F)F)C(=O)[N+](=O)[O-] + [H][H] | 122.7
chloro: O=C(OCCl)C(O)[N+](=O)[O-] | O=C(OCCl)C(=O)[N+](=O)[O-] + [H][H] | 123.7
formyl: O=CCOC(=O)C(O)[N+](=O)[O-] | O=CCOC(=O)C(=O)[N+](=O)[O-] + [H][H] | 124.6
methoxy: COCOC(=O)C(O)[N+](=O)[O-] | COCOC(=O)C(=O)[N+](=O)[O-] + [H][H] | 125.0
methoxycarbonyl: COC(=O)COC(=O)C(O)[N+](=O)[O-] | COC(=O)COC(=O)C(=O)[N+](=O)[O-] + [H][H] | 125.7
methylsulfonyl: CS(=O)(=O)COC(=O)C(O)[N+](=O)[O-] | CS(=O)(=O)COC(=O)C(=O)[N+](=O)[O-] + [H][H] | 130.4
carbamoyl: NC(=O)COC(=O)C(O)[N+](=O)[O-] | NC(=O)COC(=O)C(=O)[N+](=O)[O-] + [H][H] | 130.6